## Computed geometry (isolated molecules, Å, at the energy minimum)

29
C13H11NO4
O 1.60 -2.53 -1.59
C 1.86 -4.67 -2.51
C -0.06 1.27 -1.14
C 0.99 -1.29 -1.46
C 0.58 -0.91 -0.22
H 0.31 1.51 -3.25
H 1.40 -5.38 -3.19
H 0.65 -1.58 0.63
C -0.86 1.94 1.39
O 0.09 -3.17 -3.15
H 1.91 -5.09 -1.51
C -1.31 2.35 2.76
C -1.01 2.89 0.35
O -1.73 3.45 3.00
O -1.19 1.38 3.66
H -0.69 3.25 -1.73
C 0.91 -0.42 -2.57
N -0.37 0.73 1.22
H 1.25 -0.76 -3.54
H -0.99 2.58 5.35
C 0.04 0.39 -0.03
H -1.47 0.88 5.59
C 0.39 0.83 -2.41
H -2.65 2.07 4.97
H 2.88 -4.45 -2.82
C 1.06 -3.41 -2.49
C -1.60 1.76 4.98
C -0.60 2.55 -0.91
H -1.42 3.86 0.59

Structure: COC(=O)c1ccc2ccc(OC(C)=O)cc2n1

31
C14H16O
H 1.57 3.25 -1.50
H -0.63 -1.74 -0.36
H 1.68 -2.25 2.08
H -1.85 -2.37 3.34
H -0.35 -2.38 4.26
C 1.58 -0.35 1.11
C -0.76 0.66 -1.91
H -1.99 -0.11 2.52
H -1.34 0.63 -0.99
C 1.39 1.90 0.04
C -0.49 -1.83 -1.44
C 1.01 2.40 -1.14
C 0.81 0.78 0.82
C -0.76 -2.43 3.26
H 2.58 -0.42 0.70
H 0.23 3.67 -3.30
H -1.48 0.55 -2.73
H -1.47 -1.98 -1.89
H -0.51 -3.40 2.84
C -0.23 -1.32 2.40
H 0.16 -2.68 -1.65
C -0.99 -0.19 2.12
H -1.08 1.73 1.15
C -0.03 1.96 -2.08
C -0.29 2.74 -3.14
C 1.07 -1.38 1.88
H -1.03 2.46 -3.88
O 1.26 -0.53 -2.40
C 0.14 -0.57 -1.95
C -0.48 0.85 1.34
H 2.26 2.36 0.50

Structure: C=C(/C=C\c1ccc(C)cc1)CC(C)=O

20
C10H5F4N
C -0.69 -2.79 -0.96
F 1.76 0.93 3.32
F -0.78 -4.12 -0.97
F 0.49 2.63 2.97
F 2.40 2.50 2.00
C -0.38 1.31 -0.92
C -1.21 -2.12 -2.09
H 0.95 -0.89 1.98
C 0.22 1.90 0.16
H -1.66 -2.68 -2.89
C 0.70 1.09 1.22
H -1.50 -0.18 -2.92
C -1.12 -0.75 -2.09
H -0.75 1.92 -1.74
C -0.03 -0.89 0.07
C 0.58 -0.27 1.18
C 1.34 1.78 2.38
H 0.32 2.97 0.22
N -0.12 -2.25 0.07
C -0.51 -0.09 -0.99

Structure: Fc1ccc2ccc(C(F)(F)F)cc2n1

19
C5H10FNO2
H -1.54 0.35 -3.29
O -1.05 -1.31 -1.37
H 0.80 -0.26 2.98
N -1.16 -0.97 1.42
H 0.16 -0.13 -3.39
H -1.14 -1.88 0.98
H 2.47 0.13 2.47
H -2.14 -0.71 1.47
H 1.62 0.47 0.14
O -0.38 0.82 -1.63
C -0.44 -0.03 0.58
F 1.14 1.63 2.41
C 1.07 -0.14 0.85
H -0.27 1.60 -3.48
C -0.52 0.64 -3.04
C -0.68 -0.27 -0.90
H 1.38 -1.18 0.71
C 1.41 0.27 2.26
H -0.75 0.98 0.82

Structure: COC(=O)[C@@H](N)CCF

24
C10H11F3
F -0.37 -0.47 -3.78
H 1.59 -1.87 0.28
C 0.02 -0.61 1.18
C 0.66 -1.37 0.05
C -1.82 -0.09 -0.44
H -2.78 0.36 -0.65
H -0.15 -1.31 2.01
H -1.85 0.50 1.56
C 0.15 -1.45 -1.18
H -1.82 -1.55 -1.99
F -0.10 1.17 -2.41
H 0.47 2.09 0.41
C -1.30 -0.02 0.78
C 1.35 1.55 0.76
H 2.07 1.17 3.36
C 1.40 0.41 2.97
C -1.14 -0.80 -1.58
F -2.06 0.70 -3.15
H 1.84 1.14 -0.12
H 0.67 -2.02 -1.94
C 0.96 0.46 1.72
H 1.11 -0.39 3.64
C -0.91 0.16 -2.73
H 2.02 2.26 1.24

Structure: C=C(C)[C@H]1C=C[C@@H](C(F)(F)F)C=C1